One bond to hydrogen stretched or pressed, calculated positions (Å) and forces (eV/Å, ±0.009). Atoms in the order of the SMILES, hydrogens last

molecule,bond,relaxed length (Å),length (Å),"force on H, away from its neighbour (eV/Å)",energy above the relaxed shape (eV)
CC#CC(=S)CO,O7–H13,0.969,1.260,-4.796,1.010
O[C@@H](Br)/C=C\c1cccs1,C9–H17,1.076,1.184,-2.869,0.170
CP(C)(=O)/C=C\C(=O)O,C6–H17,1.082,1.407,-4.731,1.037
C=C[C@@H](N/C=C/OC(F)(F)F)[Si](C)(C)C,C15–H29,1.091,1.200,-2.637,0.160

CC#CC(=S)CO

atom,x (Å),y (Å),z (Å),Fx (eV/Å),Fy (eV/Å),Fz (eV/Å)
C1,2.927,-0.016,-0.334,-0.019,-0.023,0.010
C2,1.504,0.186,-0.102,0.021,-0.001,0.000
C3,0.327,0.385,0.098,-0.037,0.080,0.020
C4,-1.062,0.576,0.309,0.197,-0.022,-0.033
S5,-1.690,1.988,0.827,-0.253,-0.161,-0.016
C6,-1.925,-0.628,0.014,-0.670,0.335,0.180
O7,-3.289,-0.429,0.227,-0.580,4.153,1.394
H8,3.264,0.609,-1.158,0.002,0.010,-0.009
H9,3.139,-1.054,-0.576,-0.002,0.001,-0.001
H10,3.495,0.258,0.554,0.001,0.005,0.004
H11,-1.738,-0.908,-1.027,0.044,0.042,-0.061
H12,-1.558,-1.450,0.637,0.062,0.006,0.067
H13,-3.426,0.759,0.623,1.233,-4.425,-1.554

O[C@@H](Br)/C=C\c1cccs1

atom,x (Å),y (Å),z (Å),Fx (eV/Å),Fy (eV/Å),Fz (eV/Å)
O1,-0.949,0.719,-3.142,0.012,0.004,-0.026
C2,-0.720,0.824,-1.786,-0.014,-0.005,0.028
Br3,-1.098,2.707,-1.188,-0.003,-0.005,0.004
C4,-1.626,-0.105,-1.080,0.028,0.007,-0.006
C5,-1.322,-0.805,0.022,-0.007,0.002,0.010
C6,-0.096,-0.724,0.804,-0.027,-0.031,-0.006
C7,0.746,0.336,1.037,0.012,0.017,0.001
C8,1.832,0.004,1.888,0.101,0.030,0.062
C9,1.799,-1.299,2.295,1.755,-1.313,1.617
S10,0.450,-2.125,1.652,0.020,-0.049,0.030
H11,-0.339,1.300,-3.605,-0.010,-0.005,0.003
H12,0.324,0.700,-1.511,0.008,0.002,0.001
H13,-2.590,-0.239,-1.552,-0.012,-0.002,-0.009
H14,-2.062,-1.513,0.377,-0.002,-0.002,0.002
H15,0.562,1.330,0.658,0.004,-0.004,0.002
H16,2.593,0.705,2.194,-0.006,-0.013,-0.006
H17,2.564,-1.864,3.000,-1.857,1.366,-1.708

CP(C)(=O)/C=C\C(=O)O

atom,x (Å),y (Å),z (Å),Fx (eV/Å),Fy (eV/Å),Fz (eV/Å)
C1,-0.752,0.263,-2.082,-0.021,0.024,0.002
P2,0.134,0.549,-0.548,0.047,0.001,-0.029
C3,-0.294,2.215,-0.040,-0.019,0.001,0.016
O4,1.598,0.328,-0.664,0.012,-0.008,0.003
C5,-0.686,-0.506,0.644,-0.183,-0.233,0.260
C6,-0.197,-1.465,1.445,-2.784,-1.785,2.344
C7,1.183,-2.028,1.654,-0.195,-0.323,0.356
O8,1.292,-2.914,2.469,0.094,0.024,-0.046
O9,2.223,-1.579,0.979,-0.078,0.065,-0.034
H10,-0.570,-0.758,-2.409,0.008,-0.019,-0.001
H11,-0.370,0.950,-2.836,-0.004,-0.007,0.012
H12,-1.823,0.419,-1.958,0.010,0.001,-0.002
H13,-1.371,2.338,0.060,0.004,0.000,-0.005
H14,0.083,2.912,-0.786,0.002,0.001,-0.003
H15,0.186,2.424,0.914,0.001,-0.001,0.001
H16,-1.755,-0.324,0.717,0.016,0.026,-0.020
H17,-1.103,-2.131,2.291,3.080,2.213,-2.828
H18,2.009,-0.848,0.345,0.009,0.019,-0.026

C=C[C@@H](N/C=C/OC(F)(F)F)[Si](C)(C)C

atom,x (Å),y (Å),z (Å),Fx (eV/Å),Fy (eV/Å),Fz (eV/Å)
C1,-0.326,1.133,-2.332,0.005,-0.017,-0.004
C2,-0.035,0.036,-1.632,0.002,-0.014,-0.009
C3,0.168,0.000,-0.146,0.002,-0.002,-0.021
N4,-0.360,-1.227,0.434,0.032,0.009,-0.005
C5,-1.729,-1.374,0.573,-0.029,-0.024,0.026
C6,-2.665,-0.623,-0.010,0.009,-0.006,0.014
O7,-4.004,-1.021,0.143,-0.013,-0.007,0.001
C8,-4.787,-0.125,0.762,-0.033,-0.013,-0.014
F9,-6.022,-0.598,0.774,0.032,0.006,-0.003
F10,-4.415,0.103,2.023,0.004,0.005,0.012
F11,-4.798,1.061,0.143,0.001,0.004,0.003
Si12,2.032,0.171,0.216,0.090,-0.005,0.047
C13,2.317,-0.239,2.020,-0.012,0.030,0.004
C14,2.992,-1.010,-0.859,0.014,-0.024,-0.002
C15,2.516,1.936,-0.126,2.303,0.305,0.426
H16,-0.403,1.107,-3.409,0.001,0.002,0.000
H17,-0.498,2.083,-1.842,-0.003,0.017,0.004
H18,0.120,-0.909,-2.142,-0.004,0.010,0.004
H19,-0.326,0.880,0.296,-0.009,0.013,0.012
H20,0.142,-1.563,1.237,-0.004,0.002,-0.002
H21,-2.046,-2.209,1.185,0.006,0.013,-0.016
H22,-2.501,0.209,-0.672,0.001,0.016,-0.010
H23,2.146,-1.294,2.240,-0.006,-0.018,0.005
H24,3.352,-0.023,2.290,-0.001,-0.001,-0.003
H25,1.675,0.354,2.673,0.007,-0.007,-0.008
H26,2.888,-0.759,-1.914,-0.003,0.002,-0.008
H27,2.648,-2.036,-0.721,-0.004,0.006,-0.005
H28,4.054,-0.978,-0.610,-0.009,0.006,0.001
H29,3.685,2.100,0.091,-2.569,-0.350,-0.484
H30,1.959,2.630,0.506,0.096,0.022,0.019
H31,2.327,2.200,-1.167,0.095,0.021,0.017